A relaxed molecule: calculated positions (Å); atoms in the order of the SMILES, hydrogens last

atom x y z
O1 0.634 -1.416 2.272
C2 1.726 -0.868 1.569
C3 1.353 0.432 0.902
O4 0.326 0.112 -0.040
C5 -0.319 1.159 -0.579
C6 -1.368 1.007 -1.389
C7 -1.922 -0.328 -1.747
F8 -3.059 -0.189 -2.441
F9 -1.086 -1.050 -2.506
F10 -2.206 -1.078 -0.673
H11 -0.076 -1.550 1.638
H12 2.103 -1.564 0.815
H13 2.514 -0.687 2.296
H14 2.209 0.870 0.385
H15 0.963 1.135 1.640
H16 0.058 2.144 -0.328
H17 -1.849 1.870 -1.815

SMILES: OCCO/C=C\C(F)(F)F